Vibrations, computed (gas phase, harmonic)

CCc1cocc1CN, C7H11NO

Frequencies (harmonic, cm-1): 23, 108, 150, 168, 198, 243, 290, 372, 390, 436, 613, 654, 662, 705, 769, 797, 811, 857, 892, 979, 1001, 1055, 1076, 1080, 1098, 1178, 1191, 1202, 1251, 1285, 1315, 1318, 1374, 1411, 1425, 1435, 1489, 1504, 1510, 1521, 1593, 1653, 1661, 2992, 3040, 3047, 3064, 3093, 3118, 3123, 3268, 3276, 3497, 3586
Zero-point energy: 108.4 kcal/mol
Entropy at 298.15 K (vibrations below 60 cm^-1 counted as 60): 393.0 J/(mol K)
Rotational constants (GHz): 1.907, 1.596, 0.992

CCc1cocc1N, C6H9NO

Frequencies (harmonic, cm-1): 67, 166, 185, 209, 273, 299, 335, 496, 598, 604, 638, 702, 730, 772, 790, 813, 889, 1001, 1071, 1085, 1112, 1116, 1187, 1215, 1266, 1297, 1332, 1378, 1417, 1457, 1496, 1508, 1517, 1601, 1652, 1689, 3017, 3042, 3053, 3116, 3124, 3280, 3285, 3537, 3633
Zero-point energy: 90.1 kcal/mol
Entropy at 298.15 K (vibrations below 60 cm^-1 counted as 60): 366.2 J/(mol K)
Rotational constants (GHz): 3.215, 1.793, 1.170

CCc1cocc1N(C)C, C8H13NO

Frequencies (harmonic, cm-1): 74, 97, 153, 169, 202, 232, 244, 297, 324, 364, 382, 455, 497, 604, 624, 671, 687, 746, 791, 808, 884, 958, 985, 1075, 1081, 1085, 1101, 1124, 1169, 1184, 1192, 1242, 1265, 1276, 1298, 1354, 1374, 1415, 1424, 1443, 1471, 1491, 1500, 1502, 1504, 1510, 1520, 1523, 1593, 1658, 2955, 2972, 3036, 3041, 3072, 3084, 3092, 3118, 3126, 3132, 3155, 3269, 3294
Zero-point energy: 125.8 kcal/mol
Entropy at 298.15 K (vibrations below 60 cm^-1 counted as 60): 411.5 J/(mol K)
Rotational constants (GHz): 1.544, 1.362, 0.822

CCc1cocc1[N+](=O)[O-], C6H7NO3

Frequencies (harmonic, cm-1): 52, 96, 158, 195, 230, 245, 306, 363, 435, 597, 600, 620, 660, 756, 768, 813, 836, 847, 892, 1000, 1073, 1090, 1118, 1141, 1204, 1237, 1296, 1298, 1358, 1405, 1420, 1450, 1486, 1510, 1517, 1572, 1580, 1650, 3041, 3060, 3089, 3117, 3129, 3295, 3306
Zero-point energy: 81.4 kcal/mol
Entropy at 298.15 K (vibrations below 60 cm^-1 counted as 60): 391.4 J/(mol K)
Rotational constants (GHz): 1.998, 1.179, 0.748

CN(C)c1cocc1C(N)=O, C7H10N2O2

Frequencies (harmonic, cm-1): 58, 106, 162, 168, 185, 236, 263, 295, 342, 381, 405, 417, 447, 594, 614, 615, 641, 681, 707, 753, 786, 856, 888, 957, 1071, 1080, 1118, 1125, 1129, 1188, 1195, 1225, 1241, 1256, 1342, 1387, 1418, 1445, 1472, 1492, 1506, 1508, 1524, 1583, 1628, 1648, 1753, 2973, 2988, 3090, 3092, 3140, 3147, 3292, 3296, 3531, 3704
Zero-point energy: 107.4 kcal/mol
Entropy at 298.15 K (vibrations below 60 cm^-1 counted as 60): 417.8 J/(mol K)
Rotational constants (GHz): 1.493, 1.055, 0.677